Conformers (calculated, gas phase, atoms numbered as in the SMILES, hydrogens last, machine-learned potential, ±0.4 kJ/mol)

CC(=O)[C@H]1CCC[C@H](C)CCC1

conformer: shape; energy above the lowest (kJ/mol)
1: C1-C2-C4-C5 148°; 0.0
2: C1-C2-C4-C5 -67°; 5.5
3: C1-C2-C4-C5 87°; 5.7
4: C1-C2-C4-C5 152°; 7.2
5: C1-C2-C4-C5 83°; 7.3

CCc1ccc(C(=O)OC)nn1

conformer: shape | energy above the lowest (kJ/mol)
1: C1-C2-C3-C4 87°; C5-C6-C7-O8 0°; C6-C7-O9-C10 -180° | 0.0
2: C1-C2-C3-C4 88°; C5-C6-C7-O8 180°; C6-C7-O9-C10 180° | 7.3
3: C1-C2-C3-C4 97°; C5-C6-C7-O8 -170°; C6-C7-O9-C10 -179° | 7.4
4: C1-C2-C3-C4 87°; C5-C6-C7-O8 -28°; C6-C7-O9-C10 -14° | 29.1
5: C1-C2-C3-C4 85°; C5-C6-C7-O8 28°; C6-C7-O9-C10 14° | 29.2